## Isomers (computed, gas phase, 298.15 K, from a machine-learned potential, ±0.01 eV)

### C8H10S2

{"isomer": "CS/C=C/Cc1cccs1", "relative_enthalpy_ev": 0.015}
{"isomer": "CS/C=C\\Cc1cccs1", "relative_enthalpy_ev": 0.000}

### C12H13NO

{"isomer": "Nc1ccc(/C=C(\\C=O)C2CC2)cc1", "relative_enthalpy_ev": 0.095}
{"isomer": "Nc1ccc(/C=C(/C=O)C2CC2)cc1", "relative_enthalpy_ev": 0.000}

### C8H7FO3

{"isomer": "O=C(/C=C\\F)OCc1ccco1", "relative_enthalpy_ev": 0.127}
{"isomer": "O=C(/C=C/F)OCc1ccco1", "relative_enthalpy_ev": 0.000}